Distorted molecules: calculated positions (pm) and forces (nN, ±0.014); atoms in the order of the SMILES, hydrogens last

## C=C(CC)CO/C=C\Cl

Energy above the relaxed shape: 58 zJ

20
positions, forces
C -169.9 -24.1 -113.3 0.834 -5.522 2.998
C -39.2 -27.7 -85.6 1.601 0.764 0.135
C 41.2 -137.8 -16.0 -3.470 0.449 1.207
C -48.1 -254.6 31.9 0.652 0.236 -1.937
C 46.9 89.1 -128.0 -0.610 0.165 1.676
O 126.3 142.4 -17.3 -1.963 -0.023 -0.926
C 46.5 202.1 74.9 2.138 0.951 3.283
C 95.4 237.7 198.2 1.033 -2.739 -5.209
Cl 258.3 198.5 241.2 -0.429 0.238 0.110
H -230.7 -114.1 -81.6 0.750 2.168 -0.977
H -215.3 56.7 -158.5 -1.428 2.397 -1.453
H 91.9 -95.5 71.2 0.047 0.212 -0.353
H 115.9 -170.9 -84.1 1.109 -0.623 -0.852
H -97.7 -300.3 -56.7 0.554 0.101 1.113
H -125.7 -220.9 99.4 -0.061 0.169 0.282
H 14.7 -327.7 82.0 -0.264 -0.307 -0.006
H -15.4 166.3 -171.4 -0.115 0.615 0.049
H 117.4 59.6 -201.2 1.384 -0.540 -0.997
H -56.0 226.6 51.3 -0.095 -0.211 -0.375
H 35.9 280.6 270.3 -1.668 1.499 2.234

## C(/Cc1ccccc1)=N/Cc1ccncc1

Energy above the relaxed shape: 124 zJ

30
positions, forces
C 186.4 67.1 122.9 0.979 -6.909 0.870
C 187.5 -35.0 6.4 2.182 2.905 -0.099
C 91.1 -143.2 27.6 -0.383 -2.332 1.639
C -33.8 -143.6 -32.3 -1.289 0.528 -0.776
C -128.6 -245.1 -9.2 6.824 0.616 3.051
C -90.8 -347.2 79.1 -1.685 0.609 -1.607
C 33.1 -350.8 139.8 -0.012 -0.351 0.446
C 122.9 -248.7 116.5 -0.377 0.469 -1.055
N 157.7 185.9 129.6 -1.989 6.046 -2.488
C 119.5 253.8 -1.0 2.662 0.224 0.180
C -18.0 219.3 -49.8 1.514 0.365 0.246
C -44.8 212.0 -183.8 -3.424 -0.802 -2.350
C -178.2 177.8 -227.0 4.972 1.027 6.702
N -272.8 151.2 -138.5 -2.085 -0.153 -3.206
C -246.7 164.4 -12.2 -0.141 -0.453 3.356
C -121.1 195.5 36.7 -0.724 0.098 4.051
H 208.5 19.2 220.0 0.132 0.089 -0.529
H 292.0 -72.7 1.5 -0.959 0.084 0.017
H 168.4 19.1 -86.3 -0.064 -0.339 -0.097
H -60.1 -60.4 -98.5 0.152 -0.507 0.253
H -218.5 -238.7 -54.4 -4.484 -0.149 -2.054
H -163.2 -423.9 92.1 -0.436 -1.130 0.667
H 59.2 -433.8 205.6 -0.102 0.445 -0.298
H 219.1 -256.1 162.5 0.792 0.405 0.243
H 196.1 230.8 -82.8 -1.546 0.406 1.688
H 127.4 362.8 18.2 -0.210 -1.022 -0.178
H 30.7 228.5 -257.7 0.592 0.173 -0.443
H -198.5 167.5 -324.6 -1.344 -0.514 -5.412
H -329.1 143.2 58.0 0.751 0.250 -0.612
H -104.4 200.1 148.0 -0.300 -0.079 -2.204

## C[S@](=O)[C@H]1CN1c1ccc(N)cc1

Energy above the relaxed shape: 341 zJ

25
positions, forces
C 43.0 352.6 -17.9 1.015 -5.239 -1.310
S 208.0 288.0 -76.8 -2.041 1.157 -5.058
O 220.6 341.7 -222.9 0.014 -1.445 4.408
C 149.7 113.9 -98.1 -0.372 5.083 -1.005
C 242.8 11.9 -64.5 0.665 -4.237 -1.840
N 139.4 47.0 27.1 -0.849 0.948 0.515
C 31.6 -36.5 39.1 -1.863 -5.761 0.714
C -98.7 -6.5 4.0 0.565 3.288 0.265
C -200.2 -96.7 34.8 -7.151 14.485 -7.795
C -180.9 -213.6 74.0 -7.480 -13.476 5.251
N -295.3 -305.8 108.4 -0.286 1.497 -2.938
C -60.7 -255.8 106.5 9.256 -3.340 0.763
C 49.5 -173.5 82.8 0.939 1.072 0.921
H 25.0 296.7 74.9 -0.649 0.187 -0.615
H -27.4 335.3 -102.0 0.540 0.009 1.189
H 54.7 451.9 2.1 0.532 4.211 0.665
H 78.7 105.4 -180.5 0.006 -0.248 0.531
H 237.6 -83.6 -120.9 -0.126 1.094 0.937
H 335.2 39.2 -28.4 3.399 0.650 0.644
H -121.8 95.4 -38.8 0.214 -2.130 0.918
H -307.2 -58.2 -1.2 3.541 -1.755 1.732
H -267.1 -406.6 101.9 -0.843 2.493 -0.386
H -381.0 -282.5 46.0 3.439 -1.426 2.258
H -34.3 -360.0 139.2 -1.189 1.810 -0.408
H 150.2 -215.6 105.3 -1.277 1.075 -0.358

## CS/C=C\COO

Energy above the relaxed shape: 982 zJ

15
positions, forces
C -136.5 63.5 209.4 12.441 -5.458 11.960
S 8.0 88.5 88.9 -6.691 -0.262 1.464
C -99.4 4.4 -25.2 22.763 0.338 -13.076
C -27.1 -65.2 -152.4 6.218 12.279 17.034
C 121.1 -28.9 -190.8 -5.920 7.869 -0.282
O 194.4 31.4 -81.3 -0.364 -0.753 -5.095
O 227.7 -81.5 -0.1 -2.346 1.898 3.945
H -121.9 -62.7 262.4 -1.577 6.021 -3.420
H -227.8 96.5 199.3 -7.629 2.040 -3.127
H -116.3 120.2 324.8 0.171 -2.005 -5.272
H -182.3 -28.3 -6.2 -14.676 -4.900 3.922
H -87.6 -100.9 -212.5 -8.691 -6.079 -9.438
H 159.7 -115.6 -226.2 3.246 -3.625 -1.667
H 115.9 59.6 -278.3 0.512 -3.794 3.581
H 163.3 -39.7 70.3 2.541 -3.566 -0.531

## CP(C)/C=C\C=N\c1ccco1

Energy above the relaxed shape: 562 zJ

24
positions, forces
C 33.6 135.1 -358.9 -14.536 -2.914 6.282
P 58.7 155.9 -169.9 3.039 -0.363 -1.921
C 79.0 340.7 -156.8 -3.492 -6.679 -5.619
C -105.0 141.4 -113.7 -6.727 3.837 -2.504
C -151.3 61.1 -18.6 16.126 -2.542 -3.081
C -55.8 -39.8 48.5 -5.248 3.795 -0.830
N -113.4 -103.8 142.9 -0.830 0.063 0.145
C -36.5 -188.5 211.3 -1.281 -6.728 5.730
C -67.2 -287.1 314.8 -1.896 4.166 -1.858
C 56.9 -352.4 344.6 -8.161 -2.091 4.863
C 143.3 -304.4 265.9 10.490 2.912 -6.834
O 91.9 -205.9 179.4 3.152 -1.553 1.049
H -68.2 199.1 -385.4 4.563 -1.770 0.430
H -8.6 25.9 -376.0 2.262 3.257 0.448
H 114.7 158.1 -405.5 7.566 2.180 -5.215
H 153.3 361.6 -220.6 4.744 1.750 -3.226
H 94.9 365.4 -65.4 1.824 2.719 9.248
H -8.3 379.2 -195.0 -3.328 2.054 -1.130
H -190.9 214.2 -166.7 3.567 -2.732 2.102
H -238.6 54.8 13.0 -12.554 -0.543 4.224
H 47.1 -48.5 27.3 1.648 0.054 -0.906
H -165.0 -297.6 369.8 2.149 0.235 -1.471
H 61.4 -424.2 423.3 0.918 -0.564 0.101
H 256.4 -331.6 254.5 -3.993 1.459 -0.030

## Nc1ccc(C[C@](N)(O)B(O)O)cc1

Energy above the relaxed shape: 67 zJ

27
positions, forces
N 308.9 -317.0 -132.5 -1.585 0.407 -3.680
C 205.3 -233.3 -96.9 -0.851 0.159 3.895
C 173.6 -215.1 42.4 0.104 -0.209 -3.684
C 66.1 -141.0 81.6 -0.878 1.123 -1.549
C -18.0 -75.5 -11.7 0.835 -1.123 -0.962
C -133.9 9.9 28.0 0.245 0.547 2.046
C -91.1 155.4 65.5 -0.810 -1.565 3.520
N -21.1 213.2 -38.3 4.074 -1.542 -4.363
O -5.1 148.7 184.2 -0.525 0.027 -0.122
B -220.5 241.4 95.0 -0.326 -0.881 1.421
O -276.2 234.9 219.5 -0.445 0.488 0.403
O -276.9 311.7 -3.0 -1.009 1.221 -0.515
C 13.3 -95.5 -146.1 -0.079 0.242 -0.183
C 123.0 -173.1 -187.4 -0.635 0.762 -3.025
H 379.1 -327.5 -66.7 2.318 -0.242 2.103
H 344.3 -293.8 -225.0 0.136 -0.547 0.726
H 234.3 -265.6 111.1 1.153 -0.848 1.754
H 46.6 -128.4 183.9 -0.387 0.165 1.951
H -208.2 17.7 -49.5 -0.386 -0.318 -0.735
H -182.4 -31.8 118.6 0.278 0.318 -0.817
H 54.9 145.9 -73.3 -2.334 2.027 0.922
H 28.5 295.7 -10.1 0.069 0.583 0.427
H -61.2 159.1 262.1 0.093 -0.065 -0.330
H -353.5 291.8 235.2 0.866 -0.633 -0.556
H -218.1 311.2 -78.3 0.353 -0.108 -0.743
H -49.2 -48.6 -222.4 0.278 -0.239 0.298
H 144.7 -185.5 -296.8 -0.549 0.249 1.791

## N#C[C@H](O)CCN

Energy above the relaxed shape: 145 zJ

15
positions, forces
N -281.9 -91.5 -71.1 2.260 1.856 1.047
C -201.8 -16.9 -28.5 -3.182 -2.444 -0.592
C -104.8 81.0 26.6 -1.087 -1.257 -4.427
O -59.4 153.6 -81.1 -2.196 4.338 -0.401
C 2.9 12.4 94.9 0.596 1.840 7.170
C 78.1 -89.3 27.6 -2.060 1.369 -8.981
N 142.2 -24.7 -94.5 -0.620 4.409 6.097
H -158.8 149.3 85.1 -0.986 1.091 1.978
H 13.7 112.5 -121.6 2.522 -2.114 -1.012
H 68.1 91.3 135.8 0.229 -0.165 -0.536
H -39.6 -27.5 187.2 -0.119 -0.568 0.148
H 146.4 -138.8 81.0 3.898 -2.825 3.864
H 11.8 -159.3 -21.5 -0.604 -0.890 0.619
H 226.9 21.7 -61.1 -0.354 -0.218 -0.752
H 165.4 -87.6 -160.2 1.706 -4.421 -4.220

## Nc1ccc(C/C=N/O)cc1

Energy above the relaxed shape: 186 zJ

21
positions, forces
N -367.0 -31.3 -104.3 0.012 0.023 0.059
C -234.6 -2.5 -69.9 0.004 -0.022 0.019
C -176.3 -60.9 42.8 0.039 0.025 -0.017
C -46.7 -28.2 79.9 -0.089 -0.031 -0.002
C 28.3 63.9 6.8 0.006 0.050 -0.053
C 169.2 98.0 48.9 -0.002 0.020 -0.007
C 257.1 -22.7 47.5 0.073 -0.129 -0.103
N 307.1 -65.1 156.6 0.085 -0.001 0.408
O 383.6 -180.9 134.2 3.039 -2.033 8.222
C -30.5 121.7 -105.3 -0.007 -0.017 0.036
C -160.2 89.5 -143.6 0.014 -0.004 -0.002
H -399.2 -121.0 -72.2 -0.008 -0.027 0.005
H -388.0 -18.0 -201.7 -0.014 0.013 -0.063
H -233.0 -132.2 101.3 -0.001 -0.004 0.007
H -2.9 -75.2 167.0 0.016 -0.003 0.012
H 170.8 140.2 149.4 0.004 -0.012 -0.010
H 210.0 172.9 -19.3 -0.014 -0.003 0.005
H 275.2 -75.8 -45.7 -0.010 0.008 -0.047
H 425.1 -208.1 248.6 -3.156 2.137 -8.458
H 25.5 193.4 -164.0 0.017 0.008 -0.006
H -204.0 136.2 -230.8 -0.006 0.000 0.000